**Computed bond lengths and angles (gas phase, atoms numbered as in the SMILES, hydrogens last)**

CO[C@H](CO)[C@H]1O[C@H](Cl)[C@@H](C)[C@@H]1Br:

| bond | length (Å) |
| --- | --- |
| C1-O2 | 1.420 |
| O2-C3 | 1.419 |
| C3-C4 | 1.518 |
| C4-O5 | 1.411 |
| C3-C6 | 1.516 |
| C6-O7 | 1.433 |
| O7-C8 | 1.383 |
| C8-Cl9 | 1.813 |
| C8-C10 | 1.526 |
| C10-C11 | 1.525 |
| C10-C12 | 1.537 |
| C12-Br13 | 1.944 |
| C12-C6 | 1.537 |

| angle | value (degrees) |
| --- | --- |
| C1-O2-C3 | 114.1 |
| O2-C3-C4 | 106.5 |
| O2-C3-C6 | 111.6 |
| C4-C3-C6 | 111.7 |
| C3-C4-O5 | 110.6 |
| C3-C6-O7 | 108.6 |
| C3-C6-C12 | 114.6 |
| O7-C6-C12 | 104.7 |
| C6-O7-C8 | 107.4 |
| O7-C8-Cl9 | 110.9 |
| O7-C8-C10 | 105.9 |
| Cl9-C8-C10 | 110.7 |
| C8-C10-C11 | 110.0 |
| C8-C10-C12 | 102.0 |

CO[C@H](CO)[C@H]1O[C@@H](Cl)[C@H](C)[C@H]1Br:

| bond | length (Å) |
| --- | --- |
| C1-O2 | 1.416 |
| O2-C3 | 1.421 |
| C3-C4 | 1.520 |
| C4-O5 | 1.414 |
| C3-C6 | 1.514 |
| C6-O7 | 1.434 |
| O7-C8 | 1.387 |
| C8-Cl9 | 1.811 |
| C8-C10 | 1.526 |
| C10-C11 | 1.528 |
| C10-C12 | 1.529 |
| C12-Br13 | 1.955 |
| C12-C6 | 1.526 |

| angle | value (degrees) |
| --- | --- |
| C1-O2-C3 | 112.9 |
| O2-C3-C4 | 109.8 |
| O2-C3-C6 | 105.4 |
| C4-C3-C6 | 111.6 |
| C3-C4-O5 | 111.1 |
| C3-C6-O7 | 109.1 |
| C3-C6-C12 | 117.9 |
| O7-C6-C12 | 106.4 |
| C6-O7-C8 | 111.2 |
| O7-C8-Cl9 | 110.8 |
| O7-C8-C10 | 107.0 |
| Cl9-C8-C10 | 112.1 |
| C8-C10-C11 | 109.7 |
| C8-C10-C12 | 102.3 |

CO[C@H](CO)[C@H]1O[C@@H](Cl)[C@H](C)[C@@H]1Br:

| bond | length (Å) |
| --- | --- |
| C1-O2 | 1.421 |
| O2-C3 | 1.416 |
| C3-C4 | 1.518 |
| C4-O5 | 1.413 |
| C3-C6 | 1.521 |
| C6-O7 | 1.444 |
| O7-C8 | 1.388 |
| C8-Cl9 | 1.818 |
| C8-C10 | 1.523 |
| C10-C11 | 1.523 |
| C10-C12 | 1.529 |
| C12-Br13 | 1.937 |
| C12-C6 | 1.526 |

| angle | value (degrees) |
| --- | --- |
| C1-O2-C3 | 113.9 |
| O2-C3-C4 | 107.0 |
| O2-C3-C6 | 111.3 |
| C4-C3-C6 | 113.4 |
| C3-C4-O5 | 110.1 |
| C3-C6-O7 | 108.7 |
| C3-C6-C12 | 116.5 |
| O7-C6-C12 | 104.0 |
| C6-O7-C8 | 110.8 |
| O7-C8-Cl9 | 111.5 |
| O7-C8-C10 | 106.9 |
| Cl9-C8-C10 | 110.2 |
| C8-C10-C11 | 109.6 |
| C8-C10-C12 | 98.7 |

CO[C@H](CO)[C@@H]1O[C@H](Cl)[C@H](C)[C@H]1Br:

| bond | length (Å) |
| --- | --- |
| C1-O2 | 1.420 |
| O2-C3 | 1.415 |
| C3-C4 | 1.521 |
| C4-O5 | 1.410 |
| C3-C6 | 1.521 |
| C6-O7 | 1.446 |
| O7-C8 | 1.379 |
| C8-Cl9 | 1.827 |
| C8-C10 | 1.521 |
| C10-C11 | 1.512 |
| C10-C12 | 1.523 |
| C12-Br13 | 1.937 |
| C12-C6 | 1.532 |

| angle | value (degrees) |
| --- | --- |
| C1-O2-C3 | 114.8 |
| O2-C3-C4 | 105.4 |
| O2-C3-C6 | 111.2 |
| C4-C3-C6 | 111.5 |
| C3-C4-O5 | 110.4 |
| C3-C6-O7 | 110.6 |
| C3-C6-C12 | 113.7 |
| O7-C6-C12 | 105.0 |
| C6-O7-C8 | 109.9 |
| O7-C8-Cl9 | 110.7 |
| O7-C8-C10 | 105.9 |
| Cl9-C8-C10 | 111.2 |
| C8-C10-C11 | 118.1 |
| C8-C10-C12 | 99.8 |

CO[C@H](CO)Nc1nnc(OC(F)(F)F)o1:

| bond | length (Å) |
| --- | --- |
| C1-O2 | 1.419 |
| O2-C3 | 1.406 |
| C3-C4 | 1.515 |
| C4-O5 | 1.416 |
| C3-N6 | 1.442 |
| N6-C7 | 1.347 |
| C7:N8 | 1.293 |
| N8:N9 | 1.419 |
| N9:C10 | 1.273 |
| C10-O11 | 1.343 |
| O11-C12 | 1.374 |
| C12-F13 | 1.317 |
| C12-F14 | 1.320 |
| C12-F15 | 1.318 |
| C10:O16 | 1.351 |
| O16:C7 | 1.364 |

| angle | value (degrees) |
| --- | --- |
| C1-O2-C3 | 113.4 |
| O2-C3-C4 | 105.6 |
| O2-C3-N6 | 112.6 |
| C4-C3-N6 | 109.0 |
| C3-C4-O5 | 110.2 |
| C3-N6-C7 | 122.0 |
| N6-C7-N8 | 129.3 |
| N6-C7-O16 | 116.9 |
| N8-C7-O16 | 113.8 |
| C7-N8-N9 | 105.3 |
| N8-N9-C10 | 104.8 |
| N9-C10-O11 | 131.5 |
| N9-C10-O16 | 115.7 |
| O11-C10-O16 | 112.8 |

CO[C@H](CO)c1ccc(C(N)=O)cc1N[C@H]1CCCOCC1:

| bond | length (Å) |
| --- | --- |
| C1-O2 | 1.416 |
| O2-C3 | 1.422 |
| C3-C4 | 1.526 |
| C4-O5 | 1.413 |
| C3-C6 | 1.512 |
| C6:C7 | 1.389 |
| C7:C8 | 1.392 |
| C8:C9 | 1.391 |
| C9-C10 | 1.498 |
| C10-N11 | 1.365 |
| C10=O12 | 1.217 |
| C9:C13 | 1.391 |
| C13:C14 | 1.400 |
| C14-N15 | 1.377 |
| N15-C16 | 1.455 |
| C16-C17 | 1.532 |
| C17-C18 | 1.531 |
| C18-C19 | 1.527 |
| C19-O20 | 1.413 |
| O20-C21 | 1.419 |
| C21-C22 | 1.518 |
| C14:C6 | 1.418 |
| C22-C16 | 1.530 |

| angle | value (degrees) |
| --- | --- |
| C1-O2-C3 | 112.6 |
| O2-C3-C4 | 106.2 |
| O2-C3-C6 | 113.8 |
| C4-C3-C6 | 111.7 |
| C3-C4-O5 | 111.2 |
| C3-C6-C7 | 118.7 |
| C3-C6-C14 | 121.8 |
| C7-C6-C14 | 119.4 |
| C6-C7-C8 | 122.0 |
| C7-C8-C9 | 118.6 |
| C8-C9-C10 | 122.8 |
| C8-C9-C13 | 120.5 |
| C10-C9-C13 | 116.7 |
| C9-C10-N11 | 115.9 |